Conformers, computed (isolated molecules, atoms numbered as in the SMILES, hydrogens last, from a machine-learned potential, ±0.004 eV)

O/C=C\C=N/CO

conformer: shape | relative energy (eV)
1: H8-O1-C2-C3 -7°; C2-C3-C4-N5 46°; C4-N5-C6-O7 -95°; N5-C6-O7-H14 -46°; hydrogen bond O1-H···O7 1.74 Å | 0.000
2: H8-O1-C2-C3 0°; C2-C3-C4-N5 180°; C4-N5-C6-O7 -180°; N5-C6-O7-H14 1° | 0.097
3: H8-O1-C2-C3 -180°; C2-C3-C4-N5 180°; C4-N5-C6-O7 180°; N5-C6-O7-H14 3° | 0.102
4: H8-O1-C2-C3 1°; C2-C3-C4-N5 -174°; C4-N5-C6-O7 -69°; N5-C6-O7-H14 -59° | 0.153
5: H8-O1-C2-C3 -178°; C2-C3-C4-N5 -177°; C4-N5-C6-O7 -68°; N5-C6-O7-H14 -58° | 0.164

O/C=C\C=N\CO

1: H8-O1-C2-C3 0°; C2-C3-C4-N5 1°; C4-N5-C6-O7 -116°; N5-C6-O7-H14 -57°; hydrogen bond O1-H···N5 1.73 Å | 0.000
2: H8-O1-C2-C3 0°; C2-C3-C4-N5 0°; C4-N5-C6-O7 -1°; N5-C6-O7-H14 173°; hydrogen bond O1-H···N5 1.74 Å | 0.026
3: H8-O1-C2-C3 0°; C2-C3-C4-N5 0°; C4-N5-C6-O7 179°; N5-C6-O7-H14 -1°; hydrogen bond O1-H···N5 1.75 Å | 0.104
4: H8-O1-C2-C3 0°; C2-C3-C4-N5 0°; C4-N5-C6-O7 -179°; N5-C6-O7-H14 -180°; hydrogen bond O1-H···N5 1.73 Å | 0.159

C1CC[C@H]2CCCS[C@H]2COC1

1: differs in other angles | 0.000
2: C3 on C4 equatorial; C10 on C9 axial | 0.005
3: differs in other angles | 0.057
4: differs in other angles | 0.126
5: differs in other angles | 0.147

CC(=O)c1cc(C(=O)O)nc(Cl)n1

1: C1-C2-C4-C5 -177°; C5-C6-C7-O8 1°; C6-C7-O9-H18 0°; hydrogen bond O9-H···N10 2.02 Å | 0.000
2: C1-C2-C4-C5 180°; C5-C6-C7-O8 0°; C6-C7-O9-H18 180° | 0.100
3: C1-C2-C4-C5 -180°; C5-C6-C7-O8 -180°; C6-C7-O9-H18 180° | 0.142
4: C1-C2-C4-C5 -1°; C5-C6-C7-O8 0°; C6-C7-O9-H18 0°; hydrogen bond O9-H···N10 2.03 Å | 0.198

Cc1ccc(CCCCO)cc1

1: C4-C5-C6-C7 -59°; C5-C6-C7-C8 -78°; C6-C7-C8-C9 61°; C7-C8-C9-O10 55°; C8-C9-O10-H26 -81° | 0.000
2: C4-C5-C6-C7 -73°; C5-C6-C7-C8 -63°; C6-C7-C8-C9 180°; C7-C8-C9-O10 63°; C8-C9-O10-H26 -180° | 0.002
3: C4-C5-C6-C7 -107°; C5-C6-C7-C8 62°; C6-C7-C8-C9 -177°; C7-C8-C9-O10 61°; C8-C9-O10-H26 60° | 0.005
4: C4-C5-C6-C7 106°; C5-C6-C7-C8 -63°; C6-C7-C8-C9 -179°; C7-C8-C9-O10 61°; C8-C9-O10-H26 65° | 0.010
5: C4-C5-C6-C7 -89°; C5-C6-C7-C8 180°; C6-C7-C8-C9 -179°; C7-C8-C9-O10 -65°; C8-C9-O10-H26 67° | 0.014

C/N=C(/CCc1ccccc1)c1cccs1

1: N2-C3-C4-C5 118°; C3-C4-C5-C6 -55°; C4-C5-C6-C7 -68°; N2-C3-C12-C13 -46° | 0.000
2: N2-C3-C4-C5 122°; C3-C4-C5-C6 -49°; C4-C5-C6-C7 133°; N2-C3-C12-C13 -53° | 0.012
3: N2-C3-C4-C5 -61°; C3-C4-C5-C6 -65°; C4-C5-C6-C7 -84°; N2-C3-C12-C13 -45° | 0.013
4: N2-C3-C4-C5 -113°; C3-C4-C5-C6 58°; C4-C5-C6-C7 -114°; N2-C3-C12-C13 -129° | 0.042
5: N2-C3-C4-C5 121°; C3-C4-C5-C6 -54°; C4-C5-C6-C7 143°; N2-C3-C12-C13 122° | 0.049